Reaction energies (calculated, gas phase, 298.15 K, ±0.6 to 1.3 kcal/mol):

| reaction | reaction enthalpy (kcal/mol) | ΔG (kcal/mol) |
| --- | --- | --- |
| C=C(C)CNC(=O)CS(C)=O + Cl -> CS(=O)CC(=O)NCC(C)(C)Cl | -18.9 | -7.1 |
| COC(CCn1cccc1C)NC(=O)c1ccncc1NN + O[N+](=O)[O-] -> COC(CCn1cccc1C)NC(=O)c1c(NN)cncc1[N+](=O)[O-] + O | -24.1 | -23.5 |
| CN(c1cccnc1)c1cnc2cc(CN)c(C(N)=O)cc2c1 + O[N+](=O)[O-] -> CN(c1cccnc1)c1cnc2cc(CN)c(C(N)=O)c([N+](=O)[O-])c2c1 + O | -24.4 | -22.8 |
| CNC1(CNc2ncnnc2O)CCCOCC1 + ClCl -> CNC1(CNc2nc(Cl)nnc2O)CCCOCC1 + Cl | -30.8 | -30.1 |
| CC(Br)CCC1CC1 + C -> CCBr + CCCC1CC1 | 5.9 | 3.2 |
| Cc1cccc(CNC2CCC2)c1[Si](C)(C)C + O[N+](=O)[O-] -> Cc1cc([N+](=O)[O-])cc(CNC2CCC2)c1[Si](C)(C)C + O | -31.6 | -29.8 |